Geometry (calculated, gas phase, Å, at the energy minimum)

16
C5H7NO3
H -1.4701 -3.8856 1.2057
H -2.4770 -2.9697 0.0534
C 1.2967 1.8376 -0.4069
C 0.0223 0.0196 0.3219
H 0.8437 -0.1293 1.0156
O -0.8640 -1.6594 2.2953
O 0.1178 1.1197 -0.4703
O 2.2381 1.4962 0.2453
H 0.9384 2.7625 -2.2811
N -0.9909 -0.7182 0.1930
C 1.1886 3.0552 -1.2638
H 2.1277 3.5949 -1.2423
H 0.3812 3.6840 -0.8944
C -1.0641 -1.7982 1.1130
H -0.8099 -3.3213 -0.3559
C -1.4786 -3.0879 0.4714

Structure: CC(=O)/N=C/OC(C)=O

21
C9H9NO2
H -2.4423 -1.7553 3.0552
H 0.3378 0.6223 -4.6267
C 0.6929 1.1900 -2.6043
H 2.4140 1.5660 -0.8175
C -1.6192 -1.2510 2.5702
O 1.5846 0.6933 0.7818
C -0.4351 -1.9340 2.3195
C -1.7441 0.0842 2.1980
H 1.5570 -1.7961 1.4896
H -0.9418 0.1651 -3.4739
C 0.4795 0.0393 1.3347
C 1.5284 1.0159 -0.5124
H -0.3333 -2.9696 2.6095
C 0.1330 0.2500 -3.6289
N 0.5704 0.7007 -1.2798
O 1.1571 2.2753 -2.8697
C -0.6891 0.7415 1.5779
H -2.6630 0.6176 2.3928
C 0.6264 -1.2878 1.6944
H 0.5533 -0.7445 -3.4922
H -0.7666 1.7770 1.2816

Structure: CC(=O)/N=C/Oc1ccccc1

21
C9H9NO2
H -0.0326 -1.8269 4.1994
C -0.7385 -1.8798 3.3726
O -0.3788 -3.3902 1.5440
H -1.0984 -0.8694 3.1786
C -0.0283 0.4928 -0.7046
H 1.4714 -0.6689 -1.7087
C -0.8873 1.5811 -0.7527
C -0.8675 2.4061 -1.8696
H 1.5310 0.8359 -3.6743
C 0.0083 2.1472 -2.9201
H -1.5348 3.2545 -1.9170
C 0.8588 1.0504 -2.8563
C 1.0567 -0.7513 0.9540
N 1.1216 -1.6819 1.7954
H 0.0227 2.7938 -3.7850
C -0.0449 -2.4026 2.1470
O -0.1129 -0.3312 0.4058
H 1.9376 -0.2015 0.6390
C 0.8402 0.2077 -1.7488
H -1.5691 -2.5301 3.6253
H -1.5551 1.7643 0.0761

Structure: CC(=O)/N=C\Oc1ccccc1